Heats of reaction, computed (isolated molecules, 298.15 K, ±0.5 kcal/mol)

reaction	ΔH (kcal/mol)	Gibbs energy of reaction (kcal/mol)
C#CCSCC + ClCl = C#CCSC(C)Cl + Cl	-30.4	-29.7
C#CCSCC + ClCl = C#CCSCCCl + Cl	-28.2	-27.9
C#CCSCC + C = C#CCSC + CC	3.4	2.4
C#CCSCC + C = C#CC + CCSC	1.5	0.1
C#CCSCC + [H][H] = C=CCSCC	-42.1	-33.3
C#CCSCC + OO = C#CCS(=O)CC + O	-52.7	-51.4
C#CCSCC#N + O = C#CCSCC(N)=O	-19.8	-8.5
C#CCSCC#N + [H][H] = C=CCSCC#N	-43.1	-34.1
C#CCSCC#N + ClCl = C#CCSC(Cl)C#N + Cl	-21.3	-21.0
C#CCSCC#N + C = C#CCSCC + C#N	7.1	6.7
C#CCSCC#N + OO = C#CCS(=O)CC#N + O	-50.4	-49.0
C#CCSCC#N + ClCl = C#CC(Cl)SCC#N + Cl	-24.0	-23.5
C#CCSCC#N + C = C#CC + CSCC#N	1.1	-0.3